# Conformers, computed (isolated molecules, atoms numbered as in the SMILES, hydrogens last, from a machine-learned potential, ±0.4 kJ/mol)

## O=C(Nc1cnc2c(n1)OCSC2)N[C@H]1CCCCO1

{"conformer": "1", "shape": "O1-C2-N3-C4 2°; C2-N3-C4-C5 6°; O1-C2-N14-C15 -157°; C2-N14-C15-C16 166°; N14 on C15 axial; hydrogen bond N3-H···O20 2.05 Å", "delta_e_kj_per_mol": 0.00}
{"conformer": "2", "shape": "O1-C2-N3-C4 177°; C2-N3-C4-C5 -177°; O1-C2-N14-C15 -8°; C2-N14-C15-C16 79°; N14 on C15 axial; hydrogen bond N14-H···N9 1.93 Å", "delta_e_kj_per_mol": 3.34}
{"conformer": "3", "shape": "O1-C2-N3-C4 -1°; C2-N3-C4-C5 -6°; O1-C2-N14-C15 3°; C2-N14-C15-C16 82°; N14 on C15 equatorial", "delta_e_kj_per_mol": 10.76}
{"conformer": "4", "shape": "O1-C2-N3-C4 -1°; C2-N3-C4-C5 -2°; O1-C2-N14-C15 -12°; C2-N14-C15-C16 156°; N14 on C15 axial", "delta_e_kj_per_mol": 15.43}
{"conformer": "5", "shape": "O1-C2-N3-C4 175°; C2-N3-C4-C5 -177°; O1-C2-N14-C15 -11°; C2-N14-C15-C16 155°; hydrogen bond N14-H···N9 1.95 Å", "delta_e_kj_per_mol": 17.92}

## O=S(=O)(c1ccnc(B(O)O)c1)[C@H]1CCCCCO1

{"conformer": "1", "shape": "O1-S2-C4-C5 153°; N7-C8-B9-O10 -1°; C8-B9-O10-H22 0°; C8-B9-O11-H23 179°; O1-S2-C13-C14 -68°; hydrogen bond O10-H···N7 2.25 Å", "delta_e_kj_per_mol": 0.00}
{"conformer": "2", "shape": "O1-S2-C4-C5 -24°; N7-C8-B9-O10 0°; C8-B9-O10-H22 0°; C8-B9-O11-H23 -180°; O1-S2-C13-C14 -69°; hydrogen bond O10-H···N7 2.25 Å", "delta_e_kj_per_mol": 0.40}
{"conformer": "3", "shape": "O1-S2-C4-C5 156°; N7-C8-B9-O10 -1°; C8-B9-O10-H22 0°; C8-B9-O11-H23 179°; O1-S2-C13-C14 39°; hydrogen bond O10-H···N7 2.26 Å", "delta_e_kj_per_mol": 9.42}
{"conformer": "4", "shape": "O1-S2-C4-C5 -152°; N7-C8-B9-O10 -178°; C8-B9-O10-H22 -180°; C8-B9-O11-H23 0°; O1-S2-C13-C14 172°; hydrogen bond O11-H···N7 2.25 Å", "delta_e_kj_per_mol": 10.53}
{"conformer": "5", "shape": "O1-S2-C4-C5 166°; N7-C8-B9-O10 179°; C8-B9-O10-H22 180°; C8-B9-O11-H23 0°; O1-S2-C13-C14 51°; hydrogen bond O11-H···N7 2.25 Å", "delta_e_kj_per_mol": 13.61}

## C#C[C@H]1CCC[C@@H](N[N+](=O)[O-])C1

{"conformer": "1", "shape": "C6-C7-N8-N9 -64°; C7-N8-N9-O10 154°; C2 on C3 equatorial; N8 on C7 equatorial", "delta_e_kj_per_mol": 0.00}
{"conformer": "2", "shape": "C6-C7-N8-N9 -173°; C7-N8-N9-O10 28°; C2 on C3 equatorial; N8 on C7 equatorial", "delta_e_kj_per_mol": 0.18}
{"conformer": "3", "shape": "C6-C7-N8-N9 -87°; C7-N8-N9-O10 -159°; C2 on C3 equatorial; N8 on C7 equatorial", "delta_e_kj_per_mol": 2.28}
{"conformer": "4", "shape": "C6-C7-N8-N9 -151°; C7-N8-N9-O10 -23°; C2 on C3 equatorial; N8 on C7 equatorial", "delta_e_kj_per_mol": 2.52}
{"conformer": "5", "shape": "C6-C7-N8-N9 78°; C7-N8-N9-O10 -29°; C2 on C3 equatorial; N8 on C7 equatorial", "delta_e_kj_per_mol": 9.33}

## C=CC(=O)OCc1ccc(C)cc1

{"conformer": "1", "shape": "C1-C2-C3-O4 0°; C2-C3-O5-C6 179°; C3-O5-C6-C7 -87°; O5-C6-C7-C8 93°", "delta_e_kj_per_mol": 0.00}
{"conformer": "2", "shape": "C1-C2-C3-O4 0°; C2-C3-O5-C6 179°; C3-O5-C6-C7 -84°; O5-C6-C7-C8 -80°", "delta_e_kj_per_mol": 0.05}
{"conformer": "3", "shape": "C1-C2-C3-O4 176°; C2-C3-O5-C6 177°; C3-O5-C6-C7 -86°; O5-C6-C7-C8 -85°", "delta_e_kj_per_mol": 2.11}
{"conformer": "4", "shape": "C1-C2-C3-O4 0°; C2-C3-O5-C6 180°; C3-O5-C6-C7 -179°; O5-C6-C7-C8 -95°", "delta_e_kj_per_mol": 2.34}
{"conformer": "5", "shape": "C1-C2-C3-O4 1°; C2-C3-O5-C6 -180°; C3-O5-C6-C7 -180°; O5-C6-C7-C8 86°", "delta_e_kj_per_mol": 2.35}